Enthalpies of isomers, computed (isolated molecules, 298.15 K)

**C11H11N5 (±0.011 eV)**

isomer: ΔH relative to the lowest isomer listed (eV)
C(=C/c1ncnc2c1CCC2)/c1ncn[nH]1: 0.000
C(=C\c1ncnc2c1CCC2)/c1ncn[nH]1: 0.067

**C10H19NOS (±0.01 eV)**

C/C=C/[C@H]1CCO[C@@]1(SC)N(C)C: 0.000
C/C=C/[C@H]1CCO[C@]1(SC)N(C)C: 0.039
C/C=C\[C@H]1CCO[C@@]1(SC)N(C)C: 0.048
C/C=C\[C@H]1CCO[C@]1(SC)N(C)C: 0.075

**C6H11BrO2S (±0.02 eV)**

CS[C@H](Br)CCOC(C)=O: 0.000
CSCC[C@H](Br)OC(C)=O: 0.011
CSC[C@H](C)OC(=O)CBr: 0.112
CS(=O)(=O)[C@H]1CC[C@H](Br)C1: 0.327
CS(=O)(=O)[C@H]1CCC[C@@H]1Br: 0.388
C=C[C@H](Br)CCS(C)(=O)=O: 1.065
C=CCC[C@H](Br)S(C)(=O)=O: 1.206
C[S@](=O)CC[C@H](Br)[C@H]1CO1: 2.200

**C14H14 (±0.01 eV)**

C=C(/C=C/C#CC)Cc1ccccc1: 0.000
C=C(/C=C\C#CC)Cc1ccccc1: 0.048

**C10H14OS (±0.02 eV)**

O[C@H](CS)CCc1ccccc1: 0.000
CSC[C@H](O)Cc1ccccc1: 0.088
CSCCCOc1ccccc1: 0.522
COc1ccc(CCSC)cc1: 0.560
Cc1ccc(CC[S@](C)=O)cc1: 0.614
C[S@](=O)CCCc1ccccc1: 0.698

**C3H6BF (±0.011 eV)**

C=CCBF: 0.000
C=CBCF: 1.906

**C3H2FNS (±0.013 eV)**

Fc1cnsc1: 0.000
Fc1ccns1: 0.096

**C16H28N2O2Si (±0.013 eV)**

CCOC[Si](C)(C)[C@H]1CC[C@@H]1OCc1cccc(NN)c1: 0.000
CCOC[Si](C)(C)[C@H]1CC[C@H]1OCc1cccc(NN)c1: 0.074